Bond dissociation enthalpy by substituent, computed (isolated molecules, 298.15 K, machine-learned potential, ±0.02 eV):

| substituent | molecule | product | bond dissociation enthalpy (eV) |
| --- | --- | --- | --- |
| phenoxy | CC(=O)Oc1ccc(Oc2ccccc2)[nH]1 | CC(=O)OC1=CC=C(Oc2ccccc2)[N]1 + [H] | 3.412 |
| fluoro | CC(=O)Oc1ccc(F)[nH]1 | CC(=O)OC1=CC=C(F)[N]1 + [H] | 3.457 |
| methylthio | CSc1ccc(OC(C)=O)[nH]1 | CSC1=CC=C(OC(C)=O)[N]1 + [H] | 3.567 |
| phenyl | CC(=O)Oc1ccc(-c2ccccc2)[nH]1 | CC(=O)OC1=CC=C(c2ccccc2)[N]1 + [H] | 3.581 |
| vinyl | C=Cc1ccc(OC(C)=O)[nH]1 | C=CC1=CC=C(OC(C)=O)[N]1 + [H] | 3.626 |
| cyclopropyl | CC(=O)Oc1ccc(C2CC2)[nH]1 | CC(=O)OC1=CC=C(C2CC2)[N]1 + [H] | 3.628 |
| bromo | CC(=O)Oc1ccc(Br)[nH]1 | CC(=O)OC1=CC=C(Br)[N]1 + [H] | 3.658 |
| hydroxymethyl | CC(=O)Oc1ccc(CO)[nH]1 | CC(=O)OC1=CC=C(CO)[N]1 + [H] | 3.700 |
| 2-oxopropyl | CC(=O)Cc1ccc(OC(C)=O)[nH]1 | CC(=O)CC1=CC=C(OC(C)=O)[N]1 + [H] | 3.731 |
| ethynyl | C#Cc1ccc(OC(C)=O)[nH]1 | C#CC1=CC=C(OC(C)=O)[N]1 + [H] | 3.771 |
| carbamoyl | CC(=O)Oc1ccc(C(N)=O)[nH]1 | CC(=O)OC1=CC=C(C(N)=O)[N]1 + [H] | 3.816 |
| H | CC(=O)Oc1ccc[nH]1 | CC(=O)OC1=CC=C[N]1 + [H] | 3.845 |
| methylsulfonyl | CC(=O)Oc1ccc(S(C)(=O)=O)[nH]1 | CC(=O)OC1=CC=C(S(C)(=O)=O)[N]1 + [H] | 3.963 |
| acetyl | CC(=O)Oc1ccc(C(C)=O)[nH]1 | CC(=O)OC1=CC=C(C(C)=O)[N]1 + [H] | 3.964 |
| formyl | CC(=O)Oc1ccc(C=O)[nH]1 | CC(=O)OC1=CC=C(C=O)[N]1 + [H] | 4.001 |

| substituent | molecule | product | bond dissociation enthalpy (eV) |
| --- | --- | --- | --- |
| dimethylamino | CC(=O)Oc1cc(N(C)C)ccn1 | CC(=O)Oc1cc(N(C)C)c[c]n1 + [H] | 4.685 |
| isopropyl | CC(=O)Oc1cc(C(C)C)ccn1 | CC(=O)Oc1cc(C(C)C)c[c]n1 + [H] | 4.690 |
| hydroxymethyl | CC(=O)Oc1cc(CO)ccn1 | CC(=O)Oc1cc(CO)c[c]n1 + [H] | 4.694 |
| cyclopropyl | CC(=O)Oc1cc(C2CC2)ccn1 | CC(=O)Oc1cc(C2CC2)c[c]n1 + [H] | 4.694 |
| ethyl | CCc1ccnc(OC(C)=O)c1 | CCc1c[c]nc(OC(C)=O)c1 + [H] | 4.695 |
| methoxy | COc1ccnc(OC(C)=O)c1 | COc1c[c]nc(OC(C)=O)c1 + [H] | 4.696 |
| tert-butyl | CC(=O)Oc1cc(C(C)(C)C)ccn1 | CC(=O)Oc1cc(C(C)(C)C)c[c]n1 + [H] | 4.696 |
| methylthio | CSc1ccnc(OC(C)=O)c1 | CSc1c[c]nc(OC(C)=O)c1 + [H] | 4.697 |
| methyl | CC(=O)Oc1cc(C)ccn1 | CC(=O)Oc1cc(C)c[c]n1 + [H] | 4.698 |
| vinyl | C=Cc1ccnc(OC(C)=O)c1 | C=Cc1c[c]nc(OC(C)=O)c1 + [H] | 4.701 |
| benzyl | CC(=O)Oc1cc(Cc2ccccc2)ccn1 | CC(=O)Oc1cc(Cc2ccccc2)c[c]n1 + [H] | 4.702 |
| ethynyl | C#Cc1ccnc(OC(C)=O)c1 | C#Cc1c[c]nc(OC(C)=O)c1 + [H] | 4.708 |
| chloro | CC(=O)Oc1cc(Cl)ccn1 | CC(=O)Oc1cc(Cl)c[c]n1 + [H] | 4.708 |
| fluoro | CC(=O)Oc1cc(F)ccn1 | CC(=O)Oc1cc(F)c[c]n1 + [H] | 4.710 |
| acetoxy | CC(=O)Oc1ccnc(OC(C)=O)c1 | CC(=O)Oc1c[c]nc(OC(C)=O)c1 + [H] | 4.714 |
| methoxycarbonyl | COC(=O)c1ccnc(OC(C)=O)c1 | COC(=O)c1c[c]nc(OC(C)=O)c1 + [H] | 4.715 |
| carbamoyl | CC(=O)Oc1cc(C(N)=O)ccn1 | CC(=O)Oc1cc(C(N)=O)c[c]n1 + [H] | 4.721 |
| trifluoromethyl | CC(=O)Oc1cc(C(F)(F)F)ccn1 | CC(=O)Oc1cc(C(F)(F)F)c[c]n1 + [H] | 4.722 |
| cyano | CC(=O)Oc1cc(C#N)ccn1 | CC(=O)Oc1cc(C#N)c[c]n1 + [H] | 4.728 |
| nitro | CC(=O)Oc1cc([N+](=O)[O-])ccn1 | CC(=O)Oc1cc([N+](=O)[O-])c[c]n1 + [H] | 4.743 |